Geometry, computed (gas phase, Å, at the energy minimum)

O=C(Nc1ccnc(OCc2ccoc2)c1)C1NCCCN1, C15H18N4O3

Rotational constants (GHz): 0.711, 0.095, 0.091

40
O=C(Nc1ccnc(OCc2ccoc2)c1)C1NCCCN1
H 0.618 3.684 1.266
O -0.543 1.276 2.766
H 4.368 4.552 2.568
C -1.974 -0.427 0.919
H 2.014 5.135 2.865
O -1.658 -1.599 -2.966
C 1.037 2.823 1.802
C -1.157 -5.901 -2.231
C -1.786 -1.245 -1.672
C -1.868 -4.012 -3.179
N 1.262 3.231 3.161
H 4.058 2.878 3.030
H 0.473 1.573 -0.174
H -3.490 -1.925 0.981
H 2.554 4.349 4.338
H -0.879 -6.756 -1.643
H -1.004 -4.640 -5.138
C 2.358 4.183 3.280
H 1.366 2.428 3.766
C 0.006 1.691 1.770
C -2.753 -1.424 0.367
H -2.078 -0.140 1.950
H -3.466 -2.604 -2.995
H 2.555 1.531 1.406
C -1.220 -4.778 -4.093
C 3.623 3.755 2.541
H 4.135 3.038 0.551
C 3.270 3.406 1.100
N -0.190 1.219 0.500
O -0.779 -5.934 -3.539
H -2.548 -2.509 -4.512
C -0.939 -0.224 -1.236
C -2.478 -2.680 -3.441
H -0.235 0.217 -1.927
N -2.677 -1.848 -0.904
C -1.033 0.191 0.082
H -2.237 -4.459 -1.005
N 2.205 2.402 1.017
H 2.914 4.301 0.583
C -1.824 -4.758 -1.951

O=C(Nc1ccnc2c1CC2)Nc1nnnc2sccc12, C13H10N6OS

Rotational constants (GHz): 0.917, 0.122, 0.108

31
O=C(Nc1ccnc2c1CC2)Nc1nnnc2sccc12
H 0.533 -0.575 -3.069
H 0.001 0.492 -1.092
C 1.370 -4.770 -0.209
H -2.022 5.603 3.530
C 0.837 -2.737 -0.539
N -0.529 2.269 -0.827
H 1.670 -3.253 1.436
O 0.077 -1.004 1.679
C 1.127 -2.620 -3.224
N -1.133 4.487 -1.051
C -1.309 4.521 0.283
H -0.021 -3.729 1.234
S -1.818 5.935 1.124
C -1.762 5.085 2.621
N -0.747 3.362 -1.575
H 0.681 -5.612 -0.239
C 1.233 -3.795 -1.356
H -0.595 1.174 2.202
N -0.459 1.131 1.206
H -1.289 3.116 3.348
C 0.564 -1.513 -1.127
C 0.725 -1.490 -2.524
C 0.924 -3.581 0.718
C -0.695 2.274 0.491
H 1.239 -2.559 -4.298
H 2.380 -5.135 -0.034
N 1.396 -3.817 -2.666
C -1.376 3.785 2.506
N 0.158 -0.328 -0.511
C -1.111 3.450 1.145
C -0.050 -0.165 0.816

O=C(Nc1ccnc2c1CCCC2)c1ccnnc1, C14H14N4O

Rotational constants (GHz): 0.820, 0.196, 0.160

33
O=C(Nc1ccnc2c1CCCC2)c1ccnnc1
H -4.755 -4.258 -1.774
N -4.226 -1.065 -1.989
C 2.349 1.097 1.136
C 1.264 2.927 -0.786
N -0.646 -0.812 0.237
C -2.598 -2.022 -0.494
C 3.144 2.301 0.705
C 2.774 2.781 -0.690
H -0.482 1.724 -0.471
H -2.836 0.069 -1.046
C 1.162 0.742 0.493
C -3.179 -3.258 -0.689
C 0.517 -0.430 0.923
H 0.921 3.591 0.011
C 2.210 -0.676 2.568
H 4.199 2.042 0.779
H -2.796 -4.130 -0.179
H 2.644 -1.210 3.404
H 3.270 3.726 -0.906
N -4.762 -2.265 -2.198
C -4.259 -3.322 -1.562
H 0.686 1.014 -1.577
C 0.589 1.568 -0.636
H 2.971 3.103 1.428
H 0.966 3.378 -1.732
H 3.118 2.057 -1.434
N 2.866 0.406 2.162
C 1.042 -1.153 1.987
H 0.566 -2.050 2.341
H -0.890 -0.236 -0.549
C -3.183 -0.949 -1.170
O -1.220 -2.775 1.270
C -1.424 -1.917 0.436

O=C(Nc1ccnc2ccccc12)[C@]12CCCS[C@H]1OSC2, C16H16N2O2S2

Rotational constants (GHz): 0.493, 0.154, 0.130

38
O=C(Nc1ccnc2ccccc12)[C@]12CCCS[C@H]1OSC2
C 4.012 -0.918 2.593
H 4.322 0.601 4.054
C -0.918 -0.953 -1.088
H -1.374 0.583 -3.139
C -2.742 0.568 0.046
H 3.132 -3.931 -0.499
C 3.166 -1.436 1.584
S -1.817 1.878 0.851
H -0.796 3.692 -0.215
C -1.472 2.924 -0.587
C -3.282 -0.897 -1.806
H -3.236 -0.944 -2.890
C -2.138 -0.035 -1.243
H -3.248 -1.906 -1.404
N 3.585 -2.564 0.942
C 1.947 -0.772 1.289
H -0.321 0.122 0.514
N -0.080 -0.688 -0.042
H 4.930 -1.452 2.789
H -0.644 2.846 -2.552
C 1.128 -1.331 0.258
H -2.403 3.401 -0.889
H 2.188 1.767 3.543
C 2.458 0.876 2.995
C 1.562 -2.468 -0.381
O -3.999 1.100 -0.340
C 1.617 0.396 2.021
C 3.668 0.214 3.285
H -2.742 1.533 -2.570
H 0.981 -2.919 -1.164
C -1.802 1.070 -2.261
S -4.804 -0.070 -1.252
C -0.859 2.148 -1.741
H 0.698 0.933 1.830
H 0.094 1.714 -1.432
O -0.732 -1.834 -1.907
H -2.875 -0.214 0.803
C 2.795 -3.034 0.007

O=C(Nc1ccnc2ccccc12)[C@]12CCCS[C@@H]1OSC2, C16H16N2O2S2

Rotational constants (GHz): 0.428, 0.171, 0.154

38
O=C(Nc1ccnc2ccccc12)[C@]12CCCS[C@@H]1OSC2
N -2.316 0.955 3.750
S 1.753 -2.702 -0.859
C -3.275 -2.328 1.377
C 0.893 1.474 -3.620
O 1.699 1.667 0.439
C 1.017 -0.744 -2.216
H -1.044 2.507 4.101
O 0.453 -1.871 -1.562
H 3.706 -1.340 -1.235
C -2.584 -0.111 2.942
C -2.156 -1.602 1.058
C -1.779 -0.475 1.832
C -0.628 0.330 1.565
C 1.908 2.049 -2.642
C -1.250 1.661 3.456
C 1.247 0.638 -0.026
S -0.286 0.323 -2.851
C -4.072 -1.966 2.483
H -1.576 -1.912 0.199
H -0.103 -0.849 -0.038
H 3.044 -1.063 0.394
H 1.389 0.953 -4.442
H -3.547 -3.183 0.775
H 2.556 2.737 -3.189
C 2.795 -1.211 -0.654
C -0.371 1.404 2.384
H -4.951 -2.546 2.724
H 0.483 2.036 2.215
C -3.732 -0.881 3.247
H 0.276 2.262 -4.049
H 3.368 0.459 -2.730
C 2.782 0.987 -1.972
H 1.625 -1.093 -3.060
H 1.393 2.627 -1.877
N 0.177 -0.034 0.485
H 3.475 1.465 -1.284
H -4.320 -0.574 4.099
C 1.949 -0.049 -1.217

O=C(Nc1ccnc2ccoc12)N[C@H]1CCC[C@H]2C[C@H]21, C15H17N3O2

Rotational constants (GHz): 0.969, 0.138, 0.124

37
O=C(Nc1ccnc2ccoc12)N[C@H]1CCC[C@H]2C[C@H]21
H 3.188 -2.884 1.325
H 2.727 -0.435 -0.434
C -4.167 3.382 -1.790
C 4.464 -1.158 1.507
H 5.029 -0.515 0.827
H 1.795 -1.920 -0.565
C -4.535 1.259 -2.357
C 3.688 -0.297 2.493
O -3.157 2.652 -1.205
C -4.272 -0.959 -2.505
H 4.061 -0.305 3.507
N -5.001 0.102 -2.848
C -3.117 -0.952 -1.709
H -5.889 2.940 -3.037
C 3.563 -2.078 0.689
C -0.656 -0.517 0.069
C 2.377 -1.309 0.123
H -2.604 -1.871 -1.486
H -4.126 4.439 -1.605
H -1.361 1.410 -0.133
C 2.193 -0.152 2.365
O -0.821 -1.707 -0.117
H 0.588 0.975 0.731
C -2.638 0.255 -1.203
H 5.198 -1.750 2.053
H -4.622 -1.910 -2.885
N -1.515 0.458 -0.418
C -3.401 1.359 -1.563
H 3.110 1.849 2.719
C -5.023 2.609 -2.492
H 4.135 -2.545 -0.112
H 1.635 -0.071 3.288
H 0.988 -1.761 1.669
C 3.095 1.010 2.040
N 0.375 -0.005 0.801
H 3.238 1.265 0.998
C 1.458 -0.866 1.259